Computed bonds broken and formed (gas phase, 298.15 K, bond dissociation enthalpies in kcal/mol, machine-learned potential, ±0.5 kcal/mol)

N#Cc1cccc(O)n1 + chlorine, ClCl -> hydrogen chloride, Cl + N#Cc1nc(O)ccc1Cl: ΔH -25.8 kcal/mol
  broken: H-C in N#Cc1cccc(O)n1 116.1, Cl-Cl in chlorine, ClCl 57.8
  formed: H-Cl in hydrogen chloride, Cl 103.0, C-Cl in N#Cc1nc(O)ccc1Cl 96.7

NCc1cccc(F)n1 + ammonia, N -> NCc1cccc(N)n1 + hydrogen fluoride, F: ΔH -8.2 kcal/mol
  broken: C-F in NCc1cccc(F)n1 125.8, N-H in ammonia, N 107.2
  formed: C-N in NCc1cccc(N)n1 104.9, F-H in hydrogen fluoride, F 136.3

NCc1cccc(O)n1 + methane, C -> COc1cccc(CN)n1 + hydrogen, [H][H]: ΔH 24.0 kcal/mol
  broken: O-H in NCc1cccc(O)n1 95.7, C-H in methane, C 104.7
  formed: O-C in COc1cccc(CN)n1 72.3, H-H in hydrogen, [H][H] 104.1

Nc1cccc(CO)n1 + methane, C -> CC(O)c1cccc(N)n1 + hydrogen, [H][H]: ΔH 8.6 kcal/mol
  broken: C-H in Nc1cccc(CO)n1 79.4, C-H in methane, C 104.7
  formed: C-C in CC(O)c1cccc(N)n1 71.4, H-H in hydrogen, [H][H] 104.1

Nc1cccc(Cl)n1 + methane, C -> Cc1cc(N)nc(Cl)c1 + hydrogen, [H][H]: ΔH 9.0 kcal/mol
  broken: C-H in Nc1cccc(Cl)n1 112.5, C-H in methane, C 104.7
  formed: C-C in Cc1cc(N)nc(Cl)c1 104.1, H-H in hydrogen, [H][H] 104.1